Conformers (calculated, isolated molecules, atoms numbered as in the SMILES, hydrogens last, ±0.1 kcal/mol):

NC/C=C\[C@H](F)C=O:

conformer	shape	ΔE (kcal/mol)
1	H9-N1-C2-C3 -68°; N1-C2-C3-C4 -6°; C3-C4-C5-F6 -152°; C4-C5-C7-O8 -65°; hydrogen bond N1-H···O8 2.20 Å	0.00
2	H9-N1-C2-C3 -172°; N1-C2-C3-C4 -106°; C3-C4-C5-F6 -153°; C4-C5-C7-O8 -67°	0.32
3	H9-N1-C2-C3 -69°; N1-C2-C3-C4 138°; C3-C4-C5-F6 -156°; C4-C5-C7-O8 -79°	0.82
4	H9-N1-C2-C3 -53°; N1-C2-C3-C4 127°; C3-C4-C5-F6 -152°; C4-C5-C7-O8 -81°	1.31
5	H9-N1-C2-C3 174°; N1-C2-C3-C4 133°; C3-C4-C5-F6 -140°; C4-C5-C7-O8 114°	2.31

Nc1ccc(C(=O)/C=C\[C@H](O)c2cccs2)cc1:

conformer	shape	ΔE (kcal/mol)
1	H19-N1-C2-C3 159°; C4-C5-C6-O7 -169°; C5-C6-C8-C9 -151°; C8-C9-C10-O11 -79°; C9-C10-O11-H26 69°; hydrogen bond O11-H···O7 1.98 Å	0.00
2	H19-N1-C2-C3 -160°; C4-C5-C6-O7 -168°; C5-C6-C8-C9 -153°; C8-C9-C10-O11 -78°; C9-C10-O11-H26 69°; hydrogen bond O11-H···O7 1.97 Å	0.03
3	H19-N1-C2-C3 23°; C4-C5-C6-O7 -167°; C5-C6-C8-C9 -160°; C8-C9-C10-O11 27°; C9-C10-O11-H26 -58°; hydrogen bond O11-H···O7 1.80 Å	1.15

NCc1ccnc(F)c1Cl:

conformer	shape	ΔE (kcal/mol)
1	H11-N1-C2-C3 76°; N1-C2-C3-C4 6°	0.00
2	H11-N1-C2-C3 -63°; N1-C2-C3-C4 -105°	0.03

NS(=O)(=O)c1cc(Oc2cccc3ccccc23)co1:

conformer	shape	ΔE (kcal/mol)
1	H21-N1-S2-O3 -9°; N1-S2-C5-C6 -115°; C6-C7-O8-C9 62°; C7-O8-C9-C10 19°	0.00
2	H21-N1-S2-O3 -139°; N1-S2-C5-C6 -116°; C6-C7-O8-C9 -177°; C7-O8-C9-C10 -99°	0.25
3	H21-N1-S2-O3 -49°; N1-S2-C5-C6 -116°; C6-C7-O8-C9 4°; C7-O8-C9-C10 -103°	0.67
4	H21-N1-S2-O3 139°; N1-S2-C5-C6 115°; C6-C7-O8-C9 8°; C7-O8-C9-C10 -106°	0.96

CCc1nn[nH]c1Nc1cccc(CCO)c1:

conformer	shape	ΔE (kcal/mol)
1	C1-C2-C3-N4 104°; N6-C7-N8-C9 6°; C7-N8-C9-C10 130°; C12-C13-C14-C15 -98°; C13-C14-C15-O16 -61°; hydrogen bond N6-H···O16 2.13 Å	0.00
2	C1-C2-C3-N4 -66°; N6-C7-N8-C9 82°; C7-N8-C9-C10 -166°; C12-C13-C14-C15 -84°; C13-C14-C15-O16 -61°	0.81
3	C1-C2-C3-N4 -77°; N6-C7-N8-C9 -56°; C7-N8-C9-C10 156°; C12-C13-C14-C15 -96°; C13-C14-C15-O16 62°	1.27
4	C1-C2-C3-N4 -87°; N6-C7-N8-C9 -37°; C7-N8-C9-C10 -30°; C12-C13-C14-C15 92°; C13-C14-C15-O16 -63°	1.65

CP(C)[C@H]1CCCOc2ccccc21:

conformer	shape	ΔE (kcal/mol)
1	C1-P2-C4-C5 160°	0.00
2	C1-P2-C4-C5 64°	0.34
3	C1-P2-C4-C5 62°	1.38
4	C1-P2-C4-C5 67°	1.59
5	C1-P2-C4-C5 -84°	1.59